Conformers (computed, isolated molecules, atoms numbered as in the SMILES, hydrogens last, machine-learned potential, ±0.4 kJ/mol)

CCn1nnnc1CC=O:

conformer: shape | energy above the lowest (kJ/mol)
1: C1-C2-N3-N4 73°; N6-C7-C8-C9 -107°; C7-C8-C9-O10 -108° | 0.0
2: C1-C2-N3-N4 -85°; N6-C7-C8-C9 -103°; C7-C8-C9-O10 -110° | 0.5
3: C1-C2-N3-N4 -94°; N6-C7-C8-C9 82°; C7-C8-C9-O10 119° | 1.2
4: C1-C2-N3-N4 -89°; N6-C7-C8-C9 -14°; C7-C8-C9-O10 143° | 6.5

CCn1nnnc1CNC[C@@]1(NC(C)=O)C[C@@H]1C(N)=O:

1: C1-C2-N3-N4 -75°; N6-C7-C8-N9 106°; C7-C8-N9-C10 -76°; C8-N9-C10-C11 123°; N9-C10-C11-N12 52°; hydrogen bond N12-H···O20 1.93 Å | 0.0
2: C1-C2-N3-N4 92°; N6-C7-C8-N9 119°; C7-C8-N9-C10 -72°; C8-N9-C10-C11 64°; N9-C10-C11-N12 48°; hydrogen bond N9-H···O15 2.09 Å; hydrogen bond N12-H···O20 1.92 Å | 5.4
3: C1-C2-N3-N4 -49°; N6-C7-C8-N9 36°; C7-C8-N9-C10 71°; C8-N9-C10-C11 85°; N9-C10-C11-N12 -149°; hydrogen bond N12-H···O20 1.99 Å | 12.1
4: C1-C2-N3-N4 -94°; N6-C7-C8-N9 -68°; C7-C8-N9-C10 -58°; C8-N9-C10-C11 -162°; N9-C10-C11-N12 -177° | 25.4
5: C1-C2-N3-N4 86°; N6-C7-C8-N9 88°; C7-C8-N9-C10 -61°; C8-N9-C10-C11 -71°; N9-C10-C11-N12 -57° | 30.0

CCn1nnnc1CNC[C@@]1(NC(C)=O)C[C@H]1C(N)=O:

1: C1-C2-N3-N4 -93°; N6-C7-C8-N9 -89°; C7-C8-N9-C10 67°; C8-N9-C10-C11 -129°; N9-C10-C11-N12 70°; hydrogen bond N9-H···O15 2.11 Å | 0.0
2: C1-C2-N3-N4 87°; N6-C7-C8-N9 92°; C7-C8-N9-C10 -64°; C8-N9-C10-C11 164°; N9-C10-C11-N12 65°; hydrogen bond N9-H···O20 2.23 Å | 8.5
3: C1-C2-N3-N4 104°; N6-C7-C8-N9 23°; C7-C8-N9-C10 94°; C8-N9-C10-C11 -75°; N9-C10-C11-N12 75°; hydrogen bond N19-H···N6 2.17 Å | 15.4
4: C1-C2-N3-N4 88°; N6-C7-C8-N9 120°; C7-C8-N9-C10 171°; C8-N9-C10-C11 74°; N9-C10-C11-N12 -69°; hydrogen bond N19-H···O15 2.27 Å | 17.0
5: C1-C2-N3-N4 -83°; N6-C7-C8-N9 -104°; C7-C8-N9-C10 -180°; C8-N9-C10-C11 -177°; N9-C10-C11-N12 61°; hydrogen bond N9-H···O20 2.12 Å | 21.5